Electron affinities of radicals, computed (isolated molecules, 298.15 K, ±0.6 kcal/mol)

{"radical": "CSc1cc2ccc([O])cc2o1", "anion": "CSc1cc2ccc([O-])cc2o1", "electron_affinity_kcal_per_mol": 54.3}
{"radical": "[CH2]C(=O)Nc1cccc(C(=O)CC(=O)O)c1", "anion": "[CH2-]C(=O)Nc1cccc(C(=O)CC(=O)O)c1", "electron_affinity_kcal_per_mol": 55.6}
{"radical": "CC(=O)[N]c1cccc(C(=O)CC(=O)O)c1", "anion": "CC(=O)[N-]c1cccc(C(=O)CC(=O)O)c1", "electron_affinity_kcal_per_mol": 75.6}
{"radical": "CC(=O)Nc1cccc(C(=O)[CH]C(=O)O)c1", "anion": "CC(=O)Nc1cccc(C(=O)[CH-]C(=O)O)c1", "electron_affinity_kcal_per_mol": 80.7}
{"radical": "CC(=O)Nc1cccc(C(=O)CC([O])=O)c1", "anion": "CC(=O)Nc1cccc(C(=O)CC(=O)[O-])c1", "electron_affinity_kcal_per_mol": 94.2}
{"radical": "COC=C[O]", "anion": "COC=C[O-]", "electron_affinity_kcal_per_mol": 34.2}
{"radical": "NC[N]C(=O)OCC(=O)O", "anion": "NC[N-]C(=O)OCC(=O)O", "electron_affinity_kcal_per_mol": 82.5}
{"radical": "NCNC(=O)O[CH]C(=O)O", "anion": "NCNC(=O)O[CH-]C(=O)O", "electron_affinity_kcal_per_mol": 45.4}
{"radical": "NCNC(=O)OCC([O])=O", "anion": "NCNC(=O)OCC(=O)[O-]", "electron_affinity_kcal_per_mol": 93.3}
{"radical": "C=CC[C](C(=O)NCF)S(C)(=O)=O", "anion": "C=CC[C-](C(=O)NCF)S(C)(=O)=O", "electron_affinity_kcal_per_mol": 72.2}
{"radical": "C=CCC(C(=O)[N]CF)S(C)(=O)=O", "anion": "C=CCC(C(=O)[N-]CF)S(C)(=O)=O", "electron_affinity_kcal_per_mol": 85.2}
{"radical": "[CH2]S(=O)(=O)C(CC=C)C(=O)NCF", "anion": "C=CCC(C(=O)NCF)S([CH2-])(=O)=O", "electron_affinity_kcal_per_mol": 66.9}
{"radical": "[CH2]C(=O)Nc1ccc(C(C)(C)C)cn1", "anion": "[CH2-]C(=O)Nc1ccc(C(C)(C)C)cn1", "electron_affinity_kcal_per_mol": 46.2}
{"radical": "CC(=O)[N]c1ccc(C(C)(C)C)cn1", "anion": "CC(=O)[N-]c1ccc(C(C)(C)C)cn1", "electron_affinity_kcal_per_mol": 65.2}
{"radical": "[O]C(=O)C1CCN(F)C1", "anion": "O=C([O-])C1CCN(F)C1", "electron_affinity_kcal_per_mol": 85.9}
{"radical": "O=C(O)[C]1CCN(F)C1", "anion": "O=C(O)[C-]1CCN(F)C1", "electron_affinity_kcal_per_mol": 43.1}
{"radical": "[C]#Cc1cccc(S(=O)(=O)NCSC)c1", "anion": "[C-]#Cc1cccc(S(=O)(=O)NCSC)c1", "electron_affinity_kcal_per_mol": 84.7}
{"radical": "C#Cc1cccc(S(=O)(=O)[N]CSC)c1", "anion": "C#Cc1cccc(S(=O)(=O)[N-]CSC)c1", "electron_affinity_kcal_per_mol": 81.3}
{"radical": "[O]Cc1cccc(C(=O)OCBr)c1", "anion": "O=C(OCBr)c1cccc(C[O-])c1", "electron_affinity_kcal_per_mol": 55.1}